# Computed conformers of COCCOC(=N)COC (gas phase, atoms numbered as in the SMILES, hydrogens last, ±0.1 kcal/mol)

conformer: shape | ΔE (kcal/mol)
1: C1-O2-C3-C4 -178°; O2-C3-C4-O5 68°; C3-C4-O5-C6 81°; C4-O5-C6-N7 0°; O5-C6-C8-O9 180°; hydrogen bond N7-H···O9 2.21 Å | 0.00
2: C1-O2-C3-C4 176°; O2-C3-C4-O5 -67°; C3-C4-O5-C6 -81°; C4-O5-C6-N7 2°; O5-C6-C8-O9 -167° | 0.23
3: C1-O2-C3-C4 177°; O2-C3-C4-O5 172°; C3-C4-O5-C6 82°; C4-O5-C6-N7 -2°; O5-C6-C8-O9 177°; hydrogen bond N7-H···O9 2.22 Å | 0.60
4: C1-O2-C3-C4 78°; O2-C3-C4-O5 -74°; C3-C4-O5-C6 -81°; C4-O5-C6-N7 0°; O5-C6-C8-O9 180°; hydrogen bond N7-H···O9 2.21 Å | 0.89
5: C1-O2-C3-C4 -76°; O2-C3-C4-O5 79°; C3-C4-O5-C6 178°; C4-O5-C6-N7 2°; O5-C6-C8-O9 -169° | 1.19